Computed conformers (isolated molecules, atoms numbered as in the SMILES, hydrogens last, ±0.1 kcal/mol):

**C=C(C)/C=C\S(C)(=O)=O**

{"conformer": "1", "shape": "C1-C2-C4-C5 179°; C4-C5-S6-C7 -178°", "delta_e_kcal_per_mol": 0.00}
{"conformer": "2", "shape": "C1-C2-C4-C5 48°; C4-C5-S6-C7 52°", "delta_e_kcal_per_mol": 0.12}
{"conformer": "3", "shape": "C1-C2-C4-C5 -86°; C4-C5-S6-C7 82°", "delta_e_kcal_per_mol": 0.52}
{"conformer": "4", "shape": "C1-C2-C4-C5 178°; C4-C5-S6-C7 83°", "delta_e_kcal_per_mol": 1.02}
{"conformer": "5", "shape": "C1-C2-C4-C5 50°; C4-C5-S6-C7 154°", "delta_e_kcal_per_mol": 1.20}

**C[S@@](=O)/N=C/C=C/c1cccs1**

{"conformer": "1", "shape": "C1-S2-N4-C5 -121°; N4-C5-C6-C7 -179°; C6-C7-C8-C9 -180°", "delta_e_kcal_per_mol": 0.00}
{"conformer": "2", "shape": "C1-S2-N4-C5 -122°; N4-C5-C6-C7 -179°; C6-C7-C8-C9 0°", "delta_e_kcal_per_mol": 1.05}
{"conformer": "3", "shape": "C1-S2-N4-C5 -121°; N4-C5-C6-C7 4°; C6-C7-C8-C9 -180°", "delta_e_kcal_per_mol": 2.37}

**C[S@@](=O)/N=C/C=C\c1cccs1**

{"conformer": "1", "shape": "C1-S2-N4-C5 -123°; N4-C5-C6-C7 -172°; C6-C7-C8-C9 29°", "delta_e_kcal_per_mol": 0.00}
{"conformer": "2", "shape": "C1-S2-N4-C5 -120°; N4-C5-C6-C7 173°; C6-C7-C8-C9 -28°", "delta_e_kcal_per_mol": 0.22}
{"conformer": "3", "shape": "C1-S2-N4-C5 -122°; N4-C5-C6-C7 -179°; C6-C7-C8-C9 91°", "delta_e_kcal_per_mol": 2.87}

**C[S@@](=O)/N=C\C=C/c1cccs1**

{"conformer": "1", "shape": "C1-S2-N4-C5 -130°; N4-C5-C6-C7 171°; C6-C7-C8-C9 -34°", "delta_e_kcal_per_mol": 0.00}
{"conformer": "2", "shape": "C1-S2-N4-C5 -135°; N4-C5-C6-C7 -167°; C6-C7-C8-C9 35°", "delta_e_kcal_per_mol": 0.19}